Computed positions (Å), relaxed molecules. Atoms in no particular order

23
C6H12BNO3
H 2.483 3.007 1.055
H 1.006 3.117 2.159
H 1.547 1.033 -0.025
C -0.281 0.878 1.201
C 1.529 2.604 1.362
H -0.307 -3.105 -1.762
C 1.006 1.523 0.779
H 1.596 0.327 2.917
H -1.359 0.259 -2.600
H -1.075 -1.995 -3.631
H 0.499 -1.223 -3.675
C -0.588 -0.487 -0.795
B -0.081 -0.332 2.232
N -1.141 0.451 0.089
H -0.856 1.615 1.772
O 0.360 -2.674 -2.300
C -0.785 -0.524 -2.114
C -0.263 -1.616 -3.001
O 0.974 -0.386 3.081
H -1.546 1.233 -0.405
O -1.018 -1.308 2.313
H -1.705 -1.145 1.661
H 0.005 -1.257 -0.315

SMILES: C=C[C@@H](N/C=C/CO)B(O)O

---

26
C10H13NO2
H -1.237 -1.878 -0.224
H -0.029 3.049 0.525
H 0.842 1.778 -0.342
H 0.669 0.738 -2.118
C 0.601 -0.894 -0.728
H 0.388 0.438 1.420
C 1.962 -0.803 -0.441
C 2.535 -1.595 0.551
C -2.440 2.124 0.280
O 0.183 1.365 1.573
H -3.289 1.784 -0.301
H 2.577 -0.099 -0.989
C -1.328 0.618 -1.267
C -0.179 -1.803 -0.009
C 1.750 -2.492 1.265
H 3.590 -1.506 0.766
O -2.406 0.221 -1.680
C -0.040 -0.015 -1.776
C 0.004 1.981 0.320
H -0.338 -0.609 -2.637
H -2.410 3.212 0.292
H -0.226 -3.290 1.531
H -2.528 1.761 1.303
C 0.391 -2.596 0.980
N -1.225 1.613 -0.335
H 2.190 -3.102 2.040

SMILES: CN(CO)C(=O)Cc1ccccc1

---

22
C7H10O4S
C -0.476 0.678 0.794
H -2.007 2.258 0.790
H 0.697 -2.172 -3.157
C 1.897 0.464 1.562
H 1.266 1.631 -0.087
C -2.025 -0.611 -0.453
C -1.532 1.548 0.118
H -0.305 -1.500 0.515
H -0.953 -2.198 -2.487
H -1.123 2.077 -0.745
C 0.102 -2.107 -2.249
O 3.132 0.989 1.485
H 0.401 -2.895 -1.564
C -0.566 -0.601 -0.036
O 1.660 -0.577 2.118
H -0.821 0.423 1.798
O -2.673 -1.541 -0.841
C 0.880 1.347 0.892
H 0.809 2.267 1.476
H 3.720 0.374 1.943
S 0.461 -0.493 -1.532
O -2.540 0.638 -0.341

SMILES: CS[C@@H]1C(=O)OC[C@@H]1CC(=O)O

---

25
C7H10N2O5S
C -0.895 -1.493 0.997
N -1.826 -1.599 -0.009
O 2.739 -0.385 0.006
O -2.304 -0.664 -2.059
O -0.956 -2.023 2.076
H 0.243 0.324 1.110
H -1.618 3.554 -2.014
H 3.114 -2.126 2.261
N -0.079 1.131 -1.326
C 0.209 -0.572 0.494
C -1.572 -0.819 -1.123
O -1.693 1.639 0.136
C -0.927 2.017 -0.735
O 1.680 -2.622 -0.127
S 1.818 -1.353 0.526
C -0.155 -0.251 -0.964
C 2.155 -1.612 2.232
H 1.364 -2.223 2.655
H -1.110 4.103 -0.417
H 0.479 -0.820 -1.646
C -0.867 3.432 -1.234
H 2.224 -0.647 2.726
H -2.693 -2.098 0.115
H 0.564 1.424 -2.037
H 0.107 3.684 -1.646

SMILES: CC(=O)N[C@@H]1C(=O)NC(=O)[C@H]1S(C)(=O)=O